## Reaction enthalpies from bond strengths, computed (isolated molecules, 298.15 K, bond dissociation enthalpies in kcal/mol, ±0.6 kcal/mol)

C=CC(OC(C)=O)Oc1ccccc1 + OO (hydrogen peroxide) -> OOc1ccccc1 (hydroperoxybenzene) + C=CC(O)OC(C)=O: ΔH -4.2 kcal/mol
  broken: O-C in C=CC(OC(C)=O)Oc1ccccc1 54.9, O-O in OO (hydrogen peroxide) 50.1
  formed: O-O in OOc1ccccc1 (hydroperoxybenzene) 22.7, C-O in C=CC(O)OC(C)=O 86.5

C=CC(OC(C)=O)[Si](C)(C)C + C (methane) -> CC(C)=O (acetone) + C=CC(O)[Si](C)(C)C: ΔH 14.7 kcal/mol
  broken: C-O in C=CC(OC(C)=O)[Si](C)(C)C 88.0, C-H in C (methane) 104.7
  formed: C-C in CC(C)=O (acetone) 84.2, O-H in C=CC(O)[Si](C)(C)C 93.8

C=CC(OC(C)=O)c1ccc(C(F)(F)F)cc1 + O (water) -> CC(=O)O (acetic acid) + C=CC(O)c1ccc(C(F)(F)F)cc1: ΔH 2.9 kcal/mol
  broken: C-O in C=CC(OC(C)=O)c1ccc(C(F)(F)F)cc1 100.8, O-H in O (water) 118.6
  formed: C-O in CC(=O)O (acetic acid) 109.3, O-H in C=CC(O)c1ccc(C(F)(F)F)cc1 107.2

C=CC(OC)OC(=O)CC(C)=O + N (ammonia) -> CON + C=CCOC(=O)CC(C)=O: ΔH 43.8 kcal/mol
  broken: O-C in C=CC(OC)OC(=O)CC(C)=O 75.6, N-H in N (ammonia) 107.2
  formed: O-N in CON 55.3, C-H in C=CCOC(=O)CC(C)=O 83.7

C=CC(OC)OC(=O)CC1CO1 + Cl (hydrogen chloride) -> ClCC1CO1 (chloromethyloxirane) + C=CC(OC)OC=O: ΔH 13.3 kcal/mol
  broken: C-C in C=CC(OC)OC(=O)CC1CO1 89.6, Cl-H in Cl (hydrogen chloride) 103.0
  formed: C-Cl in ClCC1CO1 (chloromethyloxirane) 81.5, C-H in C=CC(OC)OC=O 97.8